Proton affinities (calculated, isolated molecules, 298.15 K, from a machine-learned potential, ±0.5 kcal/mol)

Clc1ncc(-c2ccccc2)cn1:

ion formed	atom	proton affinity (kcal/mol)
Clc1ncc(-c2ccccc2)c[nH+]1	N	212.9

Clc1ncc(Br)cn1:

ion formed	atom	proton affinity (kcal/mol)
Clc1ncc(Br)c[nH+]1	N	203.7